Geometry and vibrations, calculated (isolated molecules, Å, at the energy minimum)

COC(=O)C/C=C/C(=O)Cc1ccccc1, C13H14O3:

Vibrational wavenumbers, cm⁻¹: 14, 19, 33, 38, 65, 91, 137, 146, 164, 168, 235, 258, 303, 326, 359, 411, 432, 466, 503, 517, 553, 627, 643, 668, 711, 744, 757, 807, 841, 862, 864, 895, 931, 957, 974, 990, 1007, 1010, 1019, 1050, 1051, 1098, 1110, 1154, 1172, 1186, 1186, 1202, 1219, 1221, 1274, 1294, 1299, 1304, 1328, 1341, 1346, 1368, 1474, 1478, 1479, 1489, 1495, 1506, 1533, 1632, 1652, 1695, 1731, 1806, 3054, 3058, 3066, 3114, 3143, 3151, 3166, 3174, 3174, 3180, 3185, 3193, 3196, 3207
Zero-point energy: 152.7 kcal/mol
Entropy at 298.15 K (vibrations below 60 cm^-1 counted as 60): 531.5 J/(mol K)
Rotational constants (GHz): 0.601, 0.442, 0.298

30
COC(=O)C/C=C/C(=O)Cc1ccccc1
C -1.725 1.664 -2.352
O -1.614 0.282 -1.989
C -0.725 -0.414 -2.715
O -0.101 0.045 -3.633
C -0.608 -1.833 -2.203
C -0.203 -1.831 -0.763
C 0.962 -2.310 -0.316
C 1.398 -2.235 1.095
O 2.471 -2.705 1.423
C 0.520 -1.523 2.111
C 0.489 -0.031 1.875
C 1.682 0.681 1.735
C 1.663 2.051 1.502
C 0.451 2.729 1.409
C -0.741 2.029 1.555
C -0.719 0.657 1.785
H -2.036 1.758 -3.389
H -0.769 2.162 -2.215
H -2.472 2.080 -1.686
H -1.586 -2.307 -2.315
H 0.116 -2.354 -2.823
H -0.895 -1.358 -0.079
H 1.677 -2.768 -0.988
H 0.940 -1.749 3.091
H -0.494 -1.923 2.074
H 2.627 0.157 1.804
H 2.593 2.589 1.392
H 0.437 3.794 1.228
H -1.687 2.548 1.492
H -1.650 0.116 1.895

COC(=O)C/C=C\C(=O)Cc1ccccc1, C13H14O3:

Vibrational wavenumbers, cm⁻¹: 9, 21, 28, 45, 58, 94, 106, 151, 175, 186, 202, 298, 322, 331, 344, 410, 448, 455, 490, 524, 562, 626, 649, 683, 711, 735, 750, 793, 848, 861, 864, 925, 934, 946, 956, 990, 1007, 1019, 1026, 1028, 1050, 1083, 1093, 1127, 1174, 1186, 1200, 1209, 1216, 1221, 1231, 1240, 1248, 1299, 1334, 1364, 1368, 1420, 1455, 1477, 1481, 1489, 1497, 1509, 1532, 1633, 1652, 1671, 1739, 1796, 3056, 3066, 3067, 3095, 3121, 3149, 3169, 3171, 3174, 3181, 3187, 3187, 3197, 3208
Zero-point energy: 152.4 kcal/mol
Entropy at 298.15 K (vibrations below 60 cm^-1 counted as 60): 534.9 J/(mol K)
Rotational constants (GHz): 1.198, 0.192, 0.187

30
COC(=O)C/C=C\C(=O)Cc1ccccc1
C 0.959 -1.364 -5.705
O 1.233 -0.809 -4.414
C 0.649 -1.456 -3.395
O -0.057 -2.421 -3.540
C 1.009 -0.810 -2.082
C 0.304 -1.445 -0.929
C 0.413 -1.082 0.357
C 1.279 0.012 0.845
O 1.987 0.672 0.105
C 1.211 0.301 2.333
C -0.132 0.895 2.681
C -0.498 2.132 2.146
C -1.737 2.688 2.438
C -2.629 2.012 3.265
C -2.274 0.779 3.799
C -1.032 0.224 3.505
H 1.303 -2.393 -5.754
H -0.108 -1.336 -5.908
H 1.500 -0.744 -6.409
H 2.093 -0.858 -1.960
H 0.797 0.258 -2.141
H -0.354 -2.267 -1.181
H -0.168 -1.612 1.101
H 1.359 -0.626 2.889
H 2.018 0.990 2.572
H 0.194 2.655 1.499
H -2.007 3.647 2.020
H -3.593 2.444 3.492
H -2.961 0.248 4.443
H -0.757 -0.735 3.926